Bond lengths and angles, calculated (gas phase, atoms numbered as in the SMILES, hydrogens last)

C=C(C)/N=C/C=C\[Si](C)(C)C:

bond: length (Å)
C1=C2: 1.339
C2-C3: 1.496
C2-N4: 1.409
N4=C5: 1.279
C5-C6: 1.455
C6=C7: 1.347
C7-Si8: 1.878
Si8-C9: 1.869
Si8-C10: 1.869
Si8-C11: 1.867

angle: value (degrees)
C1-C2-C3: 124.1
C1-C2-N4: 122.1
C3-C2-N4: 113.7
C2-N4-C5: 117.9
N4-C5-C6: 121.0
C5-C6-C7: 123.7
C6-C7-Si8: 128.6
C7-Si8-C9: 111.0
C7-Si8-C10: 110.7
C7-Si8-C11: 106.5
C9-Si8-C10: 110.1
C9-Si8-C11: 109.1
C10-Si8-C11: 109.3

C=C(C)[C@@H](N)CC=O:

bond: length (Å)
C1=C2: 1.334
C2-C3: 1.501
C2-C4: 1.510
C4-N5: 1.466
C4-C6: 1.523
C6-C7: 1.502
C7=O8: 1.209

angle: value (degrees)
C1-C2-C3: 122.2
C1-C2-C4: 120.2
C3-C2-C4: 117.6
C2-C4-N5: 109.6
C2-C4-C6: 111.0
N5-C4-C6: 108.6
C4-C6-C7: 114.0
C6-C7-O8: 124.7

NCn1cnnc1Cl:

bond: length (Å)
N1-C2: 1.432
C2-N3: 1.466
N3:C4: 1.363
C4:N5: 1.306
N5:N6: 1.385
N6:C7: 1.301
C7-Cl8: 1.699
C7:N3: 1.360

angle: value (degrees)
N1-C2-N3: 115.7
C2-N3-C4: 128.8
C2-N3-C7: 128.1
C4-N3-C7: 102.9
N3-C4-N5: 111.4
C4-N5-N6: 107.2
N5-N6-C7: 106.0
N6-C7-Cl8: 125.8
N6-C7-N3: 112.5
Cl8-C7-N3: 121.7